**Conformers of CC[C@@H]1C[C@@H](NN)C[C@H](CO)O1 (calculated, isolated molecules, atoms numbered as in the SMILES, hydrogens last, machine-learned potential, ±0.1 kcal/mol)**

conformer: shape, relative energy (kcal/mol)
1: C1-C2-C3-C4 -63°; C4-C5-N6-N7 -169°; C5-N6-N7-H23 86°; C8-C9-C10-O11 -179°; C9-C10-O11-H30 48°; C2 on C3 equatorial; N6 on C5 axial; C10 on C9 equatorial; hydrogen bond O11-H···O12 2.26 Å, 0.00
2: C1-C2-C3-C4 -177°; C4-C5-N6-N7 -173°; C5-N6-N7-H23 86°; C8-C9-C10-O11 -62°; C9-C10-O11-H30 -53°; C2 on C3 equatorial; N6 on C5 axial; C10 on C9 equatorial, 1.35
3: C1-C2-C3-C4 -65°; C4-C5-N6-N7 -172°; C5-N6-N7-H23 86°; C8-C9-C10-O11 -179°; C9-C10-O11-H30 49°; C2 on C3 equatorial; N6 on C5 axial; C10 on C9 equatorial, 1.46
4: C1-C2-C3-C4 -177°; C4-C5-N6-N7 -70°; C5-N6-N7-H23 -85°; C8-C9-C10-O11 64°; C9-C10-O11-H30 73°; C2 on C3 equatorial; N6 on C5 axial; C10 on C9 equatorial, 1.99
5: C1-C2-C3-C4 62°; C4-C5-N6-N7 -169°; C5-N6-N7-H23 29°; C8-C9-C10-O11 62°; C9-C10-O11-H30 177°; C2 on C3 equatorial; N6 on C5 axial; C10 on C9 equatorial, 2.36